# Reaction enthalpies from bond strengths, calculated (isolated molecules, 298.15 K, bond dissociation enthalpies in kJ/mol, ±2 kJ/mol)

O=C1OC(S)CC1Br + chloromethane, CCl → methane, C + O=C1OC(S)(Cl)CC1Br: ΔH -12 kJ/mol
  broken: H-C in O=C1OC(S)CC1Br 396, C-Cl in chloromethane, CCl 350
  formed: H-C in methane, C 438, C-Cl in O=C1OC(S)(Cl)CC1Br 320